Calculated positions (nm), a molecule relaxed and distorted. Atoms in the order of the SMILES, hydrogens last

## O=C/C=C/C=N/C(F)F

77.5 kJ/mol higher:
14
positions
O 0.0283 0.3271 0.2657
C 0.0665 0.2231 0.2267
C -0.0053 0.1509 0.1110
C 0.0438 0.0370 0.0675
C -0.0206 -0.0358 -0.0438
N 0.0237 -0.1427 -0.0926
C -0.0428 -0.2196 -0.2034
F -0.1565 -0.1528 -0.2465
F -0.0719 -0.3395 -0.1655
H 0.1444 0.1530 0.2688
H -0.0796 0.2043 0.0624
H 0.1254 -0.0201 0.1144
H -0.1111 0.0167 -0.0985
H 0.0342 -0.2104 -0.2846

Relaxed:
14
positions
O 0.0322 0.3242 0.2685
C 0.0654 0.2163 0.2251
C 0.0008 0.1522 0.1096
C 0.0420 0.0324 0.0657
C -0.0197 -0.0341 -0.0481
N 0.0238 -0.1477 -0.0862
C -0.0383 -0.2093 -0.1984
F -0.1529 -0.1482 -0.2394
F -0.0720 -0.3351 -0.1645
H 0.1480 0.1591 0.2710
H -0.0807 0.2058 0.0627
H 0.1237 -0.0197 0.1141
H -0.1027 0.0166 -0.0973
H 0.0302 -0.2122 -0.2829